**Conformers (computed, isolated molecules, atoms numbered as in the SMILES, hydrogens last, machine-learned potential, ±0.004 eV)**

C#C[C@@H]1CC[C@@H]2CCO[C@@H]2C1

conformer: shape, ΔE (eV)
1: C2 on C3 equatorial; C7 on C6 axial; O9 on C10 equatorial, 0.000
2: C2 on C3 axial; C7 on C6 equatorial; O9 on C10 axial, 0.017
3: differs in other angles, 0.112
4: differs in other angles, 0.123

C#C[C@@H]1CC[C@H]2CCO[C@H]2C1

1: C2 on C3 equatorial; C7 on C6 equatorial; O9 on C10 axial, 0.000
2: C2 on C3 axial; C7 on C6 axial; O9 on C10 equatorial, 0.084
3: differs in other angles, 0.191

C#C[C@@H]1CC[C@@H]2CNC[C@@](N)(S)[C@@]21F

1: C9-C10-N11-H27 177°; C9-C10-S12-H29 169°; C5 on C6 equatorial; N11 on C10 equatorial; S12 on C10 axial; F14 on C13 equatorial; C3 on C13 axial, 0.000
2: C9-C10-N11-H27 172°; C9-C10-S12-H29 -45°; C5 on C6 equatorial; N11 on C10 equatorial; S12 on C10 axial; F14 on C13 equatorial; C3 on C13 axial, 0.022
3: C9-C10-N11-H27 174°; C9-C10-S12-H29 158°; C5 on C6 equatorial; N11 on C10 equatorial; S12 on C10 axial; F14 on C13 equatorial; C3 on C13 axial, 0.067
4: C9-C10-N11-H27 -38°; C9-C10-S12-H29 -38°; C5 on C6 equatorial; N11 on C10 equatorial; S12 on C10 axial; F14 on C13 equatorial; C3 on C13 axial, 0.100

C#C[C@@H]1CC[C@@H]2CNC[C@@](N)(S)[C@]21F

1: C9-C10-N11-H27 75°; C9-C10-S12-H29 33°; C5 on C6 equatorial; N11 on C10 equatorial; S12 on C10 axial; F14 on C13 axial; C3 on C13 equatorial, 0.000
2: C9-C10-N11-H27 -70°; C9-C10-S12-H29 -155°; C5 on C6 equatorial; N11 on C10 equatorial; S12 on C10 axial; F14 on C13 axial; C3 on C13 equatorial, 0.062
3: C9-C10-N11-H27 -63°; C9-C10-S12-H29 -53°, 0.291

C#C[C@@H]1CC[C@@H]2CNCC[C@@]21SC

1: C10-C11-S12-C13 -48°; C5 on C6 axial; S12 on C11 axial; C3 on C11 equatorial, 0.000
2: C10-C11-S12-C13 -48°; C5 on C6 axial; S12 on C11 axial; C3 on C11 equatorial, 0.037
3: C10-C11-S12-C13 -59°, 0.158
4: C10-C11-S12-C13 -54°, 0.181
5: C10-C11-S12-C13 42°; C5 on C6 axial; S12 on C11 axial; C3 on C11 equatorial, 0.192

C#C[C@@H]1CC[C@H]2CNCC[C@]21SC

1: C10-C11-S12-C13 73°; C5 on C6 axial; S12 on C11 axial; C3 on C11 equatorial, 0.000
2: C10-C11-S12-C13 -76°; C5 on C6 equatorial; S12 on C11 equatorial; C3 on C11 axial, 0.041
3: C10-C11-S12-C13 -162°; C5 on C6 axial; S12 on C11 axial; C3 on C11 equatorial, 0.079
4: C10-C11-S12-C13 45°, 0.130
5: C10-C11-S12-C13 159°; C5 on C6 equatorial; S12 on C11 equatorial; C3 on C11 axial, 0.134